Computed reaction enthalpies from bond strengths (isolated molecules, 298.15 K, bond dissociation enthalpies in kcal/mol, machine-learned potential, ±0.6 kcal/mol):

N#CC=C=Cc1ccc(C#N)cc1 + N → N#CN + N#CC=C=Cc1ccccc1; broken C-C in N#CC=C=Cc1ccc(C#N)cc1 133.3, N-H in N 107.2; formed C-N in N#CN 116.9, C-H in N#CC=C=Cc1ccccc1 113.2; ΔH 240.5 - 230.1 = 10.4 kcal/mol